# Bond strengths of C=C(C)c1cc[nH]n1 (calculated, isolated molecules, 298.15 K, machine-learned potential, ±1.9 kJ/mol)

bond: radicals formed; bond dissociation enthalpy (kJ/mol)
C-C: C=[C]c1cc[nH]n1 + methyl radical, [CH3]; 413.6
C-C: C=[C]C + [c]1cc[nH]n1; 502.0
C-H: [CH]=C(C)c1cc[nH]n1 + hydrogen atom, [H]; 469.1
C-H: [CH2]C(=C)c1cc[nH]n1 + hydrogen atom, [H]; 374.4
C-H: C=C(C)c1[c]c[nH]n1 + hydrogen atom, [H]; 503.1
C-H: C=C(C)c1c[c][nH]n1 + hydrogen atom, [H]; 499.4
N-H: C=C(C)C1=N[N]C=C1 + hydrogen atom, [H]; 423.1